Geometry, computed (gas phase, Å, at the energy minimum):

43
C13H22F3NO3S
C 0.2662 0.2193 -0.1680
C -0.6145 1.3419 1.8107
H 0.9207 -3.9168 -1.8413
H -3.2332 0.1663 -2.4843
F 3.2489 3.6944 0.5653
C -0.3086 -2.2184 -2.3267
H 0.7034 -2.8707 -4.1127
H 1.2680 4.2634 1.9312
H 0.2732 2.7608 -0.2412
H 1.7483 -1.6093 -2.2342
C 0.2641 2.4453 2.4030
H -1.6485 1.2505 3.7407
H -2.3514 -0.5030 -3.8608
C -0.2691 -2.4627 -3.8294
C 0.7713 -1.1969 -1.9798
O 0.8036 -0.9441 -0.5752
C 2.5155 2.7856 1.2088
F 2.5735 1.6577 0.4941
C -0.3787 -0.4982 3.3313
H -1.2935 1.7792 1.0807
C 1.0974 3.3041 1.4392
H -0.8514 -1.3178 3.8667
H 0.4019 -0.0860 3.9702
H 0.6274 -0.2612 -2.5144
C -1.3632 0.5961 2.9198
H -0.8154 -4.2627 -1.8382
N 0.1185 0.2493 1.1657
H -0.4216 -1.5433 -4.3927
C -2.2728 -0.2256 -2.8127
H -2.2662 0.1458 2.5063
C 0.2114 -0.9537 1.9996
H 1.2418 -1.2932 2.0793
H -0.3815 -1.7524 1.5517
H 0.9159 2.0327 3.1745
S -1.9560 -1.6607 -1.7707
H -0.0862 -3.3650 -0.4978
F 3.1265 2.5417 2.3813
O 0.4687 3.5931 0.2277
H -0.4236 3.1292 2.9037
O -0.0135 1.1442 -0.9201
C -0.0612 -3.5228 -1.5747
H -1.0395 -3.1766 -4.1150
H -1.5165 0.5405 -2.6617

Structure: CSC(C)(C)COC(=O)N1CCC[C@H]1C[C@H](O)C(F)(F)F

21
C6H11N3S
N 0.1275 1.0787 -2.9052
C 1.8666 0.3465 0.9818
N 0.2366 1.2501 -1.5792
C 0.2099 -0.8542 -1.9293
C -2.2622 0.6836 0.8024
H 0.2347 -1.5223 2.1075
C 0.4432 -0.0368 0.5671
H -2.2687 0.6021 -0.2832
H -2.5757 -0.2554 1.2507
S -0.6377 1.1880 1.3948
H 0.8353 -2.1549 0.5673
H 2.5768 -0.3266 0.5029
N 0.1168 -0.2032 -3.1237
H 0.2192 -1.9272 -1.8765
H -0.8742 -1.7572 0.7472
C 0.2875 0.0723 -0.9177
H 0.2044 2.1738 -1.1820
C 0.1339 -1.4561 1.0259
H -2.9540 1.4667 1.1027
H 1.9763 0.2652 2.0626
H 2.1039 1.3669 0.6840

Structure: CSC(C)(C)c1cnn[nH]1

39
C11H16N8O2S2
H -0.7533 0.6569 -1.9570
N 0.0588 3.7631 -0.9658
C 0.8478 2.6156 1.3237
H -2.8217 -2.9764 0.3106
O 2.7022 -4.0111 1.0003
S 2.3045 -3.5322 -0.2767
C 0.6645 0.4889 0.2164
O 1.3244 -4.1909 -1.0704
C 1.6712 -1.8714 -0.0369
N -1.4036 0.6785 2.3799
N 2.2825 -0.8897 -0.6614
H 0.9106 2.0173 2.2284
N 1.7551 0.3343 -0.5100
H 0.2666 3.5107 1.5187
C -0.1017 2.4510 -0.9163
H 1.8448 2.9076 0.9907
H -3.0512 -2.2401 -1.2851
C -0.5935 1.7250 -2.0211
N 0.5851 -1.8047 0.7359
H -0.6665 -1.6723 3.3488
H -1.4558 1.4771 1.7602
C -0.2590 4.3564 -2.1256
N -0.8962 2.3173 -3.1605
H -0.1278 5.4289 -2.1706
H -1.4121 -2.4923 -0.6616
H 4.3944 -2.9177 -0.6852
H -2.2550 0.6390 2.9254
C -2.4353 -2.2407 -0.3886
S -2.5512 -0.5711 0.2866
H 3.4631 -2.9716 -2.0847
H -2.4164 -1.6592 3.0402
H -1.3386 -2.6724 2.0633
N 0.1662 1.8120 0.3010
C -1.2678 -0.5473 1.6311
C -0.7210 3.6479 -3.2150
N 3.6403 -3.3761 -1.1762
C -1.4330 -1.7218 2.5762
C 0.0415 -0.6086 0.8767
H -0.9631 4.1402 -4.1456

Structure: CS[C@](C)(N)c1nc(S(N)(=O)=O)nnc1N(C)c1cnccn1

23
C6H8F2N4OS2
C 1.8361 2.3019 0.1888
O -0.5662 -2.2410 -0.3972
N -0.3456 -0.0707 0.2758
H 1.7769 1.6326 1.0428
H -0.9499 0.8356 -2.9473
H -1.5459 -0.5855 -2.0628
N -1.4425 -1.1803 3.9692
F 1.6073 0.4531 -2.7255
H -2.0450 1.0429 -1.5691
C -0.6210 -1.3805 0.4586
N -1.2952 -2.9268 2.2613
H 1.9329 3.3249 0.5450
C -1.2246 0.4501 -1.9680
C -0.0289 0.5224 -1.0197
C 1.1437 -0.2384 -1.6586
S -1.6585 -2.8141 3.8260
H -0.4874 0.5562 1.0527
H 2.6910 2.0451 -0.4270
F 2.1701 -0.3689 -0.7813
H 0.8468 -1.2316 -1.9832
N -1.0895 -0.7110 2.8157
S 0.3075 2.2841 -0.7702
C -1.0120 -1.7001 1.8739

Structure: CS[C@](C)(NC(=O)c1nnsn1)C(F)F

32
C9H17N3OS2
C 0.7579 0.4476 2.6741
H 0.8532 -2.3459 2.0638
H 1.1547 -0.4571 -1.4228
H -1.3168 -1.1551 -3.0770
H -1.7204 0.3157 -0.4469
H 1.6977 -0.9827 -3.7931
C 1.1813 -0.0621 -3.5213
C 0.1367 -2.1858 1.2625
S 2.9355 0.2170 3.5263
H 0.6273 -1.7222 0.4107
C -0.9479 1.0873 -0.4904
H -1.0894 2.4860 2.2614
O 0.0358 0.8352 0.5096
H -2.4028 1.4156 1.7310
N 1.7442 0.4887 4.6453
N 0.6123 0.5919 4.0319
C 0.4293 -0.2233 -2.2062
H -0.2879 -3.1403 0.9605
H -1.7159 1.2392 3.3531
C -0.4517 0.4970 1.7788
C -0.5723 -1.3680 -2.3062
C -1.4885 1.4737 2.3176
N 1.9776 0.2325 2.2241
H 0.5013 1.8919 -1.8241
S -1.2444 -1.1646 1.8081
H -0.0694 -2.2963 -2.5784
H -1.4189 2.0565 -0.3095
H 1.9213 0.7359 -3.4592
H 0.4889 0.1831 -4.3296
H -1.1000 -1.5390 -1.3681
H -0.9835 1.3535 -2.5959
C -0.2452 1.0945 -1.8302

Structure: CS[C@](C)(OCCC(C)C)c1nnsn1

36
C9H18N2O3S3Si
H 1.2682 -0.3329 -3.0016
O 1.5372 2.7496 2.1559
N -1.0112 -1.0517 1.2666
S -1.4073 -0.0099 -1.8591
H 0.5973 -1.9754 -2.9931
H -1.8299 -4.1590 0.3361
H 1.6197 1.9117 -1.9866
C 0.0947 -0.8152 -1.2489
H -1.2646 1.3970 0.6087
H -1.8940 -0.5882 3.1095
H 2.4374 -1.3391 0.7615
H -1.3787 3.5499 3.1838
H -0.1817 4.4882 2.4797
C -1.7139 -3.2139 0.8342
O -0.2126 -2.1100 -0.6653
C 2.0025 -0.4401 1.2038
N -0.7626 3.6667 2.3923
C -1.9270 -1.1333 -3.1717
Si 0.9817 0.4463 -0.0731
H -1.2965 -1.0488 -4.0525
H -0.1828 2.6359 -0.0689
S -2.4538 -2.8584 2.3357
S 0.1708 2.3189 2.1844
H -2.9438 -0.8476 -3.4299
H 2.8158 0.2101 1.5261
H 2.9631 0.8497 -1.5454
C 2.1409 1.4453 -1.1491
C -1.7512 -1.2998 2.3119
O -0.2740 1.3553 3.1459
C -0.9816 -2.1298 0.4394
C 1.0437 -1.1947 -2.3791
C -0.2403 1.7590 0.5770
H 2.5679 2.2388 -0.5320
H 1.9741 -1.5886 -1.9682
H 1.4219 -0.7295 2.0752
H -1.9291 -2.1565 -2.8031

Structure: CS[C@](C)(Oc1cscn1)[Si](C)(C)CS(N)(=O)=O